**Vibrations (calculated, gas phase, harmonic)**

**O=C/C=C/C=C\S, C5H6OS**

Frequencies (harmonic, cm-1): 56, 92, 97, 182, 218, 256, 414, 469, 486, 643, 724, 761, 859, 944, 986, 999, 1021, 1103, 1155, 1212, 1274, 1328, 1382, 1421, 1607, 1671, 1742, 2733, 2922, 3136, 3179, 3184, 3211
Zero-point energy: 59.3 kcal/mol
Entropy at 298.15 K (vibrations below 60 cm^-1 counted as 60): 378.9 J/(mol K)
Rotational constants (GHz): 7.547, 0.753, 0.685

**O=C/C=C\C=C\S, C5H6OS**

Frequencies (harmonic, cm-1): 98, 110, 132, 200, 253, 319, 384, 430, 433, 740, 781, 852, 861, 938, 973, 982, 1015, 1026, 1131, 1240, 1281, 1314, 1427, 1456, 1604, 1636, 1737, 2701, 2942, 3144, 3168, 3182, 3213
Zero-point energy: 59.6 kcal/mol
Entropy at 298.15 K (vibrations below 60 cm^-1 counted as 60): 368.2 J/(mol K)
Rotational constants (GHz): 5.769, 0.888, 0.770

**C#C/C=C/C=C/N, C6H7N**

Frequencies (harmonic, cm-1): 94, 102, 188, 230, 285, 392, 412, 440, 470, 587, 589, 604, 652, 811, 861, 938, 998, 1015, 1065, 1199, 1208, 1295, 1322, 1337, 1387, 1643, 1665, 1712, 2150, 3149, 3157, 3165, 3178, 3465, 3581, 3692
Zero-point energy: 70.1 kcal/mol
Entropy at 298.15 K (vibrations below 60 cm^-1 counted as 60): 358.3 J/(mol K)
Rotational constants (GHz): 23.828, 0.864, 0.834

**C#C/C=C/C=C\N, C6H7N**

Frequencies (harmonic, cm-1): 101, 114, 135, 235, 287, 359, 421, 510, 518, 579, 596, 651, 660, 762, 845, 944, 979, 1015, 1048, 1123, 1206, 1290, 1318, 1332, 1453, 1641, 1657, 1703, 2149, 3155, 3166, 3185, 3204, 3464, 3589, 3697
Zero-point energy: 70.2 kcal/mol
Entropy at 298.15 K (vibrations below 60 cm^-1 counted as 60): 360.6 J/(mol K)
Rotational constants (GHz): 9.818, 1.046, 0.946